Tautomers (computed, isolated molecules, 298.15 K, ±1.5 to 4 kJ/mol):

tautomer A	tautomer B	ΔH (A to B) (kJ/mol)	ΔG (A to B) (kJ/mol)
CS(=O)(=O)CC(N)C=CO	CS(=O)(=O)CC(N)CC=O	-25.6	-29.7
C=C(O)Oc1ccc2cc(S)oc2c1	CC(=O)Oc1ccc2cc(S)oc2c1	-101.5	-103.4
C=C(O)Oc1ccc2c(c1)OC(=S)C2	CC(=O)Oc1ccc2cc(S)oc2c1	-103.8	-107.4
CC(=O)Oc1ccc2c(c1)OC(=S)C2	CC(=O)Oc1ccc2cc(S)oc2c1	-1.4	-3.0
C=CC(O)=CB(O)O	C=CC(=O)CB(O)O	-20.3	-22.5
COC(O)=C(CO)C(O)c1snc(C(=O)Oc2cnsn2)c1F	COC(=O)C(CO)C(O)c1snc(C(=O)Oc2cnsn2)c1F	-113.0	-108.4
O=[N+]([O-])c1cccc(NC(O)=c2ccc3c(c2)N=CN=3)c1	O=C(Nc1cccc([N+](=O)[O-])c1)c1ccc2nc[nH]c2c1	-164.8	-166.1
O=C(Nc1cccc([N+](=O)[O-])c1)C1C=CC2=NC=NC2=C1	O=C(Nc1cccc([N+](=O)[O-])c1)c1ccc2nc[nH]c2c1	-148.7	-147.6
O=[N+]([O-])c1cccc(N=C(O)c2ccc3[nH]cnc3c2)c1	O=C(Nc1cccc([N+](=O)[O-])c1)c1ccc2nc[nH]c2c1	-45.6	-45.4
O=[N+]([O-])c1cccc(N=C(O)C2C=CC3=NC=NC3=C2)c1	O=C(Nc1cccc([N+](=O)[O-])c1)c1ccc2nc[nH]c2c1	-201.4	-200.2
CN(C)C1=NC(=O)CO1	CN(C)c1nc(O)co1	63.9	65.8
CN(C)CC1=CC(C=O)C(N=C(O)C=O)=C(Cl)N1	CN(C)Cc1cc(C=O)c(NC(=O)CO)c(Cl)n1	-121.8	-120.1
CN(C)CC1=CC(=CO)C(NC(=O)C=O)=C(Cl)N1	CN(C)Cc1cc(C=O)c(NC(=O)CO)c(Cl)n1	-90.8	-88.4
CN(C)CC1=CC(=CO)C(N=C(O)C=O)=C(Cl)N1	CN(C)Cc1cc(C=O)c(NC(=O)CO)c(Cl)n1	-117.1	-119.2
CC(O)=NCC(C)(C)C1CC1	CC(=O)NCC(C)(C)C1CC1	-59.6	-64.3
C=C(O)NCC(C)(C)C1CC1	CC(=O)NCC(C)(C)C1CC1	-103.1	-106.6